Conformers, calculated (isolated molecules, atoms numbered as in the SMILES, hydrogens last, from a machine-learned potential, ±0.1 kcal/mol)

C=CC/N=C\C=O

| conformer | shape | energy above the lowest (kcal/mol) |
| --- | --- | --- |
| 1 | C1-C2-C3-N4 9°; C2-C3-N4-C5 -85°; N4-C5-C6-O7 -178° | 0.00 |
| 2 | C1-C2-C3-N4 129°; C2-C3-N4-C5 -94°; N4-C5-C6-O7 -178° | 0.35 |
| 3 | C1-C2-C3-N4 -127°; C2-C3-N4-C5 121°; N4-C5-C6-O7 -180° | 0.39 |
| 4 | C1-C2-C3-N4 0°; C2-C3-N4-C5 180°; N4-C5-C6-O7 -180° | 0.78 |
| 5 | C1-C2-C3-N4 -116°; C2-C3-N4-C5 -87°; N4-C5-C6-O7 -179° | 0.90 |

OCCc1nnc(Cl)o1

| conformer | shape | energy above the lowest (kcal/mol) |
| --- | --- | --- |
| 1 | H10-O1-C2-C3 68°; O1-C2-C3-C4 -63°; C2-C3-C4-N5 8°; hydrogen bond O1-H···N5 2.20 Å | 0.00 |
| 2 | H10-O1-C2-C3 179°; O1-C2-C3-C4 -180°; C2-C3-C4-N5 0° | 2.62 |
| 3 | H10-O1-C2-C3 58°; O1-C2-C3-C4 52°; C2-C3-C4-N5 -118° | 2.84 |
| 4 | H10-O1-C2-C3 170°; O1-C2-C3-C4 -62°; C2-C3-C4-N5 -74° | 2.94 |